## Calculated effects of one substituent (gas phase, 298.15 K, machine-learned potential, ±2 kJ/mol)

### Bond dissociation enthalpy

substituent	molecule	product	bond dissociation enthalpy (kJ/mol)
tert-butyl	C=CC(C)(C)CC(C)(C)C	[CH2]C(C)(C=C)CC(C)(C)C + [H]	427.4
H	C=CC(C)(C)C	[CH2]C(C)(C)C=C + [H]	428.2
ethyl	C=CC(C)(C)CCC	[CH2]C(C)(C=C)CCC + [H]	428.3
acetyl	C=CC(C)(C)CC(C)=O	[CH2]C(C)(C=C)CC(C)=O + [H]	428.4
hydroxymethyl	C=CC(C)(C)CCO	[CH2]C(C)(C=C)CCO + [H]	428.5
methyl	C=CC(C)(C)CC	[CH2]C(C)(C=C)CC + [H]	429.2
carboxy	C=CC(C)(C)CC(=O)O	[CH2]C(C)(C=C)CC(=O)O + [H]	429.4
vinyl	C=CCC(C)(C)C=C	[CH2]C(C)(C=C)CC=C + [H]	429.8

substituent	molecule	product	bond dissociation enthalpy (kJ/mol)
isopropenyl	C=C(C)CC(=O)CF	[CH2]C(=C)C + O=[C]CF	300.1
phenyl	O=C(CF)Cc1ccccc1	O=[C]CF + [CH2]c1ccccc1	305.4
formyl	O=CCC(=O)CF	[CH2]C=O + O=[C]CF	322.1
methoxy	COCC(=O)CF	[CH2]OC + O=[C]CF	331.5
carbamoyl	NC(=O)CC(=O)CF	[CH2]C(N)=O + O=[C]CF	342.9
fluoro	O=C(CF)CF	O=[C]CF + [CH2]F	345.7
tert-butyl	CC(C)(C)CC(=O)CF	[CH2]C(C)(C)C + O=[C]CF	356.5
H	CC(=O)CF	[CH3] + O=[C]CF	361.3

### Oxime formation with NO

substituent	molecule	product	reaction enthalpy (kJ/mol)
phenoxy	O=C1CC1Oc1ccccc1	ON=C1CC1Oc1ccccc1 + O	-58.9
4-cyanophenyl	N#Cc1ccc(C2CC2=O)cc1	N#Cc1ccc(C2CC2=NO)cc1 + O	-55.7
4-nitrophenyl	O=C1CC1c1ccc([N+](=O)[O-])cc1	O=[N+]([O-])c1ccc(C2CC2=NO)cc1 + O	-54.5
bromo	O=C1CC1Br	ON=C1CC1Br + O	-52.6
vinyl	C=CC1CC1=O	C=CC1CC1=NO + O	-51.8
benzyl	O=C1CC1Cc1ccccc1	ON=C1CC1Cc1ccccc1 + O	-51.6
2-furyl	O=C1CC1c1ccco1	ON=C1CC1c1ccco1 + O	-51.5
trimethylsilyl	C[Si](C)(C)C1CC1=O	C[Si](C)(C)C1CC1=NO + O	-48.2